Proton affinities, calculated (gas phase, 298.15 K, from a machine-learned potential, ±2 kJ/mol)

C#Cc1csc([N+](=O)[O-])n1

ion formed: atom; proton affinity (kJ/mol)
C#Cc1csc([N+](=O)[O-])[nH+]1: N; 841

C#Cc1nc(Br)cs1

C#Cc1[nH+]c(Br)cs1: N; 889